**Isomers of C13H15N3O4S, computed (isolated molecules, 298.15 K, machine-learned potential, ±1.3 kJ/mol)**

| isomer | relative enthalpy (kJ/mol) |
| --- | --- |
| NS(=O)(=O)[C@@H]1CCOC[C@H]1Oc1ccc2nccnc2c1 | 0 |
| NS(=O)(=O)[C@@H]1CCOC[C@@H]1Oc1ccc2nccnc2c1 | 1 |